**Effects of one substituent, calculated (gas phase, 298.15 K, machine-learned potential, ±2 kJ/mol)**

Bond dissociation enthalpy

substituent	molecule	product	bond dissociation enthalpy (kJ/mol)
difluoromethyl	CCCC(F)F	CC[CH]C(F)F + [H]	424
phosphonooxy	CCCOP(=O)(O)O	CC[CH]OP(=O)(O)O + [H]	413
dimethoxyphosphoryl	CCCP(=O)(OC)OC	CC[CH]P(=O)(OC)OC + [H]	415
amino	CCCN	CC[CH]N + [H]	386
trifluoromethoxy	CCCOC(F)(F)F	CC[CH]OC(F)(F)F + [H]	415
acetyl	CCCC(C)=O	CC[CH]C(C)=O + [H]	385
4-nitrophenyl	CCCc1ccc([N+](=O)[O-])cc1	CC[CH]c1ccc([N+](=O)[O-])cc1 + [H]	365
cyclobutyl	CCCC1CCC1	CC[CH]C1CCC1 + [H]	412
ethynyl	C#CCCC	C#C[CH]CC + [H]	374
dihydroxyboryl	CCCB(O)O	CC[CH]B(O)O + [H]	394
vinyl	C=CCCC	C=C[CH]CC + [H]	358
nitro	CCC[N+](=O)[O-]	CC[CH][N+](=O)[O-] + [H]	405
propargyl	C#CCCCC	C#CC[CH]CC + [H]	418
phenoxy	CCCOc1ccccc1	CC[CH]Oc1ccccc1 + [H]	404
ethyl	CCCCC (pentane)	CC[CH]CC + [H]	414
H	CCC (propane)	[CH2]CC + [H]	424
acetoxy	CCCOC(C)=O	CC[CH]OC(C)=O + [H]	411
carbamoyl	CCCC(N)=O	CC[CH]C(N)=O + [H]	395
4-methoxyphenyl	CCCc1ccc(OC)cc1	CC[CH]c1ccc(OC)cc1 + [H]	367
phosphono	CCCP(=O)(O)O	CC[CH]P(=O)(O)O + [H]	417

Deprotonation enthalpy

substituent	molecule	product	deprotonation enthalpy (kJ/mol)
chloromethyl	O=C(CCCl)CB(O)O	O=C([CH-]B(O)O)CCCl	1415
hydroxymethyl	O=C(CCO)CB(O)O	O=C([CH-]B(O)O)CCO	1417
chloro	O=C(CCl)CB(O)O	O=C([CH-]B(O)O)CCl	1415
H	CC(=O)CB(O)O	CC(=O)[CH-]B(O)O	1450
hydroxy	O=C(CO)CB(O)O	O=C([CH-]B(O)O)CO	1416
methyl	CCC(=O)CB(O)O	CCC(=O)[CH-]B(O)O	1450

substituent	molecule	product	deprotonation enthalpy (kJ/mol)
carbamoyl	NC(=O)COC(=O)c1cccc(O)c1	NC(=O)[CH-]OC(=O)c1cccc(O)c1	1525
carboxy	O=C(O)COC(=O)c1cccc(O)c1	O=C(O)[CH-]OC(=O)c1cccc(O)c1	1499
nitro	O=C(OC[N+](=O)[O-])c1cccc(O)c1	O=C(O[CH-][N+](=O)[O-])c1cccc(O)c1	1459
acetyl	CC(=O)COC(=O)c1cccc(O)c1	CC(=O)[CH-]OC(=O)c1cccc(O)c1	1487
methylsulfonyl	CS(=O)(=O)COC(=O)c1cccc(O)c1	CS(=O)(=O)[CH-]OC(=O)c1cccc(O)c1	1499
methoxycarbonyl	COC(=O)COC(=O)c1cccc(O)c1	COC(=O)[CH-]OC(=O)c1cccc(O)c1	1508
cyano	N#CCOC(=O)c1cccc(O)c1	N#C[CH-]OC(=O)c1cccc(O)c1	1505
formyl	O=CCOC(=O)c1cccc(O)c1	O=C[CH-]OC(=O)c1cccc(O)c1	1469